Bridge cut from magnesium oxide, Mg15O15, computed:

Root-mean-square spreads of the atoms along three axes (Å): as cut 4.0 × 2.4 × 1.0, relaxed 3.5 × 1.8 × 1.2

Energy released: 21.5 eV, ±2%

As cut (Å):
O -4.15 -2.09 0.03
Mg -4.17 -2.09 2.04
O -4.13 -2.08 4.16
Mg -4.13 -2.08 6.23
Mg -4.18 -0.00 0.03
O -4.17 -0.03 2.09
Mg -4.18 -0.00 4.15
O -4.17 0.00 6.24
O -2.09 -2.07 6.22
Mg -2.09 0.02 6.26
Mg 0.01 -2.07 6.24
Mg 0.02 -0.00 0.03
O 0.02 -0.01 2.07
Mg -0.00 -0.02 4.15
O 0.01 0.02 6.21
O 2.09 -2.06 6.24
O 2.09 -0.03 -0.01
Mg 2.09 0.02 2.07
O 2.08 -0.02 4.17
Mg 2.05 -0.04 6.22
Mg 4.19 -2.08 6.21
O 4.18 -0.02 6.25
Mg 6.25 -2.09 0.00
O 6.25 -2.08 2.10
Mg 6.24 -2.09 4.17
O 6.24 -2.05 6.21
O 6.29 -0.03 0.01
Mg 6.23 -0.01 2.06
O 6.26 -0.02 4.14
Mg 6.22 0.02 6.18

Relaxed (Å):
O -1.63 -1.62 1.18
Mg -3.20 -2.26 1.99
O -3.89 -2.81 3.65
Mg -3.16 -2.50 5.37
Mg -2.33 0.17 1.65
O -4.03 -0.44 2.10
Mg -4.62 -0.97 3.79
O -4.00 -0.68 5.52
O -1.57 -1.96 6.21
Mg -2.28 -0.13 6.00
Mg 0.13 -1.19 5.96
Mg 0.07 -0.90 1.50
O -0.64 0.81 2.20
Mg 0.11 1.24 3.88
O -0.60 0.58 5.51
O 1.98 -1.24 5.92
O 1.92 -0.96 1.51
Mg 2.69 0.70 2.23
O 2.00 1.34 3.87
Mg 2.73 0.50 5.40
Mg 3.75 -1.81 6.09
O 4.45 0.04 6.01
Mg 3.69 -1.51 1.24
O 5.25 -2.37 1.85
Mg 5.93 -2.68 3.58
O 5.30 -2.59 5.36
O 4.40 0.31 1.53
Mg 5.97 -0.52 2.10
O 6.88 -0.93 3.67
Mg 6.01 -0.71 5.32

---

Horse cut from germanium, Ge53H62, heated, 1.5 ps at each temperature:

{"temperature (K)": "300", "bonds left from before heating": "100%", "pieces": "1", "outcome": "holds its shape"}
{"temperature (K)": "700", "bonds left from before heating": "100%", "pieces": "1", "outcome": "holds its shape"}
{"temperature (K)": "1100", "bonds left from before heating": "100%", "pieces": "1", "outcome": "holds its shape"}
{"temperature (K)": "1600", "bonds left from before heating": "100%", "pieces": "1", "outcome": "holds its shape"}
{"temperature (K)": "2200", "bonds left from before heating": "94%", "pieces": "2", "outcome": "loses a piece"}

Pieces at the end of 2200 K: Ge52H60 and GeH2

---

Octopus cut from lithium fluoride, Li21F21, heated, 1.5 ps at each temperature:

| temperature (K) | bonds left from before heating | pieces | outcome |
| --- | --- | --- | --- |
| 300 | 85% | 1 | bends but holds |
| 700 | 76% | 1 | rearranges |
| 1100 | 56% | 1 | loses its order and draws into a ball |
| 1600 | 32% | 1 | loses its order and draws into a ball |
| 2200 | 21% | 2 | loses its order and sheds a piece |

Pieces at the end of 2200 K: Li20F20 and LiF

---

Snake cut from lithium fluoride, Li15F15, heated, 1.5 ps at each temperature:

temperature (K)  bonds left from before heating  pieces  outcome
300              96%                             1       bends but holds
700              96%                             1       bends but holds
1100             82%                             1       rearranges
1600             48%                             1       loses its order
2200             30%                             1       loses its order

---

Snake cut from silicon carbide, C13H40Si12, heated, 1.5 ps at each temperature:

temperature (K)  bonds left from before heating  pieces  outcome
300              100%                            1       holds its shape
700              100%                            1       holds its shape
1100             100%                            1       bends but holds
1600             100%                            1       holds its shape
2200             100%                            1       holds its shape

---

Snowman cut from potassium bromide, K16Br16:

Root-mean-square spreads of the atoms along three axes (Å): as cut 4.9 × 2.3 × 2.3, relaxed 4.0 × 3.0 × 1.9

Energy released: 7.4 eV, ±2%

As cut (Å):
Br (-3.19, -3.20, -3.20); K (-3.18, -3.21, 0.03); K (-3.21, -0.01, -3.22); Br (-3.19, -0.04, 0.01); K (-3.20, -0.02, 3.19); Br (-3.20, -0.01, 6.39); Br (-3.22, 3.23, -3.23); K (-3.18, 3.17, -0.01); K (-0.02, -3.23, -3.22); Br (0.01, -3.22, -0.00); K (-0.01, -3.23, 3.18); Br (0.03, -3.21, 6.41); Br (-0.01, -0.00, -3.19); K (0.03, 0.01, 0.01); Br (-0.01, 0.02, 3.20); K (-0.02, 0.02, 6.39); Br (0.00, 0.01, 9.60); Br (-0.03, -0.01, 15.97); K (-0.00, 3.19, -3.16); Br (-0.02, 3.24, 0.02); K (-0.02, 3.21, 3.19); Br (-0.00, 3.21, 6.43); K (0.01, 3.21, 9.60); Br (3.19, -3.21, -3.22); K (3.22, -3.19, -0.03); K (3.24, 0.01, -3.22); Br (3.16, 0.01, -0.01); K (3.19, 0.02, 3.19); Br (3.22, 0.00, 6.39); K (3.21, 0.03, 9.61); Br (3.18, 3.19, -3.21); K (3.19, 3.20, -0.01)

Relaxed (Å):
Br -3.25 -3.23 -3.26
K -3.71 -3.71 -0.29
K -3.31 -0.12 -2.80
Br -4.06 -0.66 0.47
K -3.53 0.57 3.45
Br -4.94 3.35 3.35
Br -3.25 3.00 -2.48
K -4.41 2.61 0.33
K -0.13 -3.29 -2.84
Br -0.65 -4.08 0.42
K 0.54 -3.64 3.39
Br 3.35 -4.97 3.30
Br -0.20 -0.19 -2.18
K -0.79 -0.81 0.90
Br -1.08 -1.15 4.26
K 0.57 0.40 6.55
Br 1.72 1.56 9.18
Br 4.53 4.87 7.59
K -0.27 2.91 -1.42
Br -1.36 2.30 1.57
K -2.10 4.53 3.66
Br 0.16 3.32 5.35
K 1.56 4.45 7.98
Br 2.99 -3.22 -2.52
K 2.63 -4.40 0.28
K 2.90 -0.26 -1.42
Br 2.30 -1.38 1.56
K 4.52 -2.12 3.66
Br 3.49 0.28 5.27
K 4.54 1.86 7.83
Br 2.57 2.58 -0.15
K 1.82 1.82 2.84